## Computed dissociation curves (isolated molecules, molecules kept rigid in the shapes that they have in contact, zero with the same shapes far apart, from a machine-learned potential, ±0.4 kJ/mol)

### CC1C=CC=C1 and hydrogen chloride (Cl), C···Cl

| distance (Å) | interaction energy (kJ/mol) |
| --- | --- |
| 3.18 | -8.4 |
| 3.38 | -16.3 |
| 3.58 | -18.1 |
| 3.78 | -17.1 |
| 3.98 | -15.0 |
| 4.28 | -11.5 |
| 4.58 | -8.6 |
| 5.08 | -5.2 |
| 5.58 | -3.3 |
| 6.58 | -1.5 |
| 7.58 | -0.8 |
| 9.58 | -0.3 |

### BrCC1CCC1 and acetonitrile (CC#N), Br···C

| distance (Å) | interaction energy (kJ/mol) |
| --- | --- |
| 3.21 | -12.8 |
| 3.41 | -19.3 |
| 3.61 | -20.8 |
| 3.81 | -19.9 |
| 4.01 | -18.0 |
| 4.31 | -14.7 |
| 4.61 | -11.7 |
| 5.11 | -7.9 |
| 5.61 | -5.5 |
| 6.61 | -2.8 |
| 7.61 | -1.6 |
| 9.61 | -0.7 |

### Nc1cncs1 and c1cnc[nH]1, H···N

| distance (Å) | interaction energy (kJ/mol) |
| --- | --- |
| 1.71 | -18.4 |
| 1.91 | -33.3 |
| 2.11 | -36.8 |
| 2.31 | -35.0 |
| 2.51 | -31.2 |
| 2.81 | -24.8 |
| 3.11 | -19.3 |
| 3.61 | -12.7 |
| 4.11 | -8.5 |
| 5.11 | -4.2 |
| 6.11 | -2.3 |
| 8.11 | -1.0 |

### O=C=CBr and chloromethane (CCl), C···Cl

| distance (Å) | interaction energy (kJ/mol) |
| --- | --- |
| 2.87 | -5.9 |
| 3.07 | -12.2 |
| 3.27 | -13.6 |
| 3.47 | -12.8 |
| 3.67 | -11.2 |
| 3.97 | -8.7 |
| 4.27 | -6.5 |
| 4.77 | -4.1 |
| 5.27 | -2.7 |
| 6.27 | -1.2 |
| 7.27 | -0.7 |
| 9.27 | -0.3 |

### CC(C)[C@@H]1CO1 and fluoroform (FC(F)F), O···C

| distance (Å) | interaction energy (kJ/mol) |
| --- | --- |
| 2.71 | -8.5 |
| 2.91 | -19.0 |
| 3.11 | -21.3 |
| 3.31 | -20.1 |
| 3.51 | -17.6 |
| 3.81 | -13.6 |
| 4.11 | -10.3 |
| 4.61 | -6.5 |
| 5.11 | -4.3 |
| 6.11 | -2.1 |
| 7.11 | -1.2 |
| 9.11 | -0.5 |

### methylamine (CN) and methylphosphine (CP), N···P

| distance (Å) | interaction energy (kJ/mol) |
| --- | --- |
| 3.01 | -6.7 |
| 3.21 | -11.8 |
| 3.41 | -13.0 |
| 3.61 | -12.3 |
| 3.81 | -10.9 |
| 4.11 | -8.4 |
| 4.41 | -6.3 |
| 4.91 | -3.9 |
| 5.41 | -2.4 |
| 6.41 | -1.0 |
| 7.41 | -0.5 |
| 9.41 | -0.2 |